Conformers (calculated, isolated molecules, atoms numbered as in the SMILES, hydrogens last, ±0.4 kJ/mol):

COC/C(O)=C/C(=O)CC(N)=O:

conformer  shape                                                                                                                                                         energy above the lowest (kJ/mol)
1          C1-O2-C3-C4 -179°; O2-C3-C4-O5 -179°; C3-C4-O5-H18 -179°; C4-C6-C7-O8 0°; C6-C7-C9-C10 124°; hydrogen bond O5-H···O8 1.65 Å; hydrogen bond N11-H···O8 2.05 Å  0.0
2          C1-O2-C3-C4 65°; O2-C3-C4-O5 50°; C3-C4-O5-H18 179°; C4-C6-C7-O8 -1°; C6-C7-C9-C10 121°; hydrogen bond O5-H···O8 1.67 Å; hydrogen bond N11-H···O8 2.08 Å      8.2

COC/C(O)=C\C(=O)CC(N)=O:

conformer  shape                                                                                                                                                    energy above the lowest (kJ/mol)
1          C1-O2-C3-C4 -178°; O2-C3-C4-O5 0°; C3-C4-O5-H18 0°; C4-C6-C7-O8 0°; C6-C7-C9-C10 133°; hydrogen bond O5-H···O2 1.85 Å; hydrogen bond N11-H···O8 2.00 Å   0.0
2          C1-O2-C3-C4 88°; O2-C3-C4-O5 15°; C3-C4-O5-H18 -1°; C4-C6-C7-O8 -7°; C6-C7-C9-C10 143°; hydrogen bond O5-H···O2 1.90 Å; hydrogen bond N11-H···O8 1.97 Å  3.9

O[C@@H](/C=C/F)[C@H]1CO1:

conformer  shape                                                                                   energy above the lowest (kJ/mol)
1          H9-O1-C2-C3 -162°; O1-C2-C3-C4 -122°; O1-C2-C6-C7 -34°; hydrogen bond O1-H···O8 2.18 Å  0.0
2          H9-O1-C2-C3 -165°; O1-C2-C3-C4 2°; O1-C2-C6-C7 -33°; hydrogen bond O1-H···O8 2.19 Å     0.2
3          H9-O1-C2-C3 -173°; O1-C2-C3-C4 119°; O1-C2-C6-C7 -31°; hydrogen bond O1-H···O8 2.23 Å   5.8
4          H9-O1-C2-C3 46°; O1-C2-C3-C4 -121°; O1-C2-C6-C7 91°                                     8.5
5          H9-O1-C2-C3 50°; O1-C2-C3-C4 -115°; O1-C2-C6-C7 -159°                                   8.9

15
O[C@@H](/C=C/F)[C@H]1CO1 conformer 1, 0.0 kJ/mol
O -0.3967 1.5446 -0.7532
C 0.2835 0.3287 -0.5215
C 1.0416 0.4418 0.7579
C 2.3522 0.2640 0.8017
F 3.0365 0.3328 1.9506
C -0.6996 -0.8207 -0.4503
C -2.0348 -0.6360 0.1056
O -1.8272 -0.6946 -1.3182
H -1.0792 1.3499 -1.4063
H 0.9820 0.1218 -1.3411
H 0.4900 0.6692 1.6601
H 2.9860 0.0544 -0.0479
H -0.2556 -1.8094 -0.4287
H -2.5614 -1.4864 0.5157
H -2.3173 0.3399 0.4757

15
O[C@@H](/C=C/F)[C@H]1CO1 conformer 2, 0.2 kJ/mol
O -1.3892 0.6473 -0.3732
C -0.6937 -0.3179 0.3811
C -0.1341 -1.3651 -0.5266
C -0.2755 -1.3126 -1.8413
F 0.2515 -2.2629 -2.6307
C 0.4153 0.3329 1.1826
C 1.1257 1.4957 0.6704
O 0.0974 1.6368 1.6717
H -1.5174 1.4002 0.2148
H -1.3769 -0.7950 1.0955
H 0.4075 -2.1885 -0.0803
H -0.8051 -0.5494 -2.3871
H 0.9106 -0.3094 1.9027
H 2.1249 1.7072 1.0244
H 0.8591 1.8808 -0.3040

15
O[C@@H](/C=C/F)[C@H]1CO1 conformer 3, 5.8 kJ/mol
O 1.2506 0.5250 -1.3043
C 0.8073 0.5496 0.0393
C -0.2944 1.5554 0.1365
C -1.5288 1.2545 0.5071
F -2.4801 2.1958 0.5885
C 0.4141 -0.8360 0.4975
C -0.1335 -1.8146 -0.4359
O 1.2450 -1.8715 -0.0300
H 1.8759 -0.2056 -1.3663
H 1.6302 0.8796 0.6862
H -0.0528 2.5774 -0.1211
H -1.8985 0.2758 0.7728
H 0.1944 -0.9400 1.5544
H -0.2864 -1.5202 -1.4648
H -0.7430 -2.6250 -0.0600

15
O[C@@H](/C=C/F)[C@H]1CO1 conformer 4, 8.5 kJ/mol
O 1.1136 -0.7874 1.3061
C 0.1707 -0.3492 0.3342
C -1.0171 0.2885 0.9777
C -2.2389 -0.1851 0.7860
F -3.3124 0.3760 1.3551
C 0.9121 0.6226 -0.5412
C 1.6085 0.1611 -1.7352
O 0.3440 0.8311 -1.8290
H 0.6325 -1.2439 1.9993
H -0.1587 -1.1826 -0.2954
H -0.8606 1.1513 1.6123
H -2.4918 -1.0337 0.1668
H 1.2631 1.5199 -0.0426
H 2.4511 0.7240 -2.1127
H 1.5840 -0.8927 -1.9815

O[C@@H](/C=C\F)[C@@H]1CO1:

conformer  shape                                                                                 energy above the lowest (kJ/mol)
1          H9-O1-C2-C3 -76°; O1-C2-C3-C4 -127°; O1-C2-C6-C7 28°; hydrogen bond O1-H···O8 2.23 Å  0.0
2          H9-O1-C2-C3 -177°; O1-C2-C3-C4 -152°; O1-C2-C6-C7 139°                                0.8
3          H9-O1-C2-C3 -175°; O1-C2-C3-C4 -145°; O1-C2-C6-C7 136°                                0.8
4          H9-O1-C2-C3 -75°; O1-C2-C3-C4 126°; O1-C2-C6-C7 28°                                   6.3
5          H9-O1-C2-C3 44°; O1-C2-C3-C4 -117°; O1-C2-C6-C7 10°                                   6.4

15
O[C@@H](/C=C\F)[C@@H]1CO1 conformer 1, 0.0 kJ/mol
O -1.1703 1.2260 -0.4340
C -0.0087 0.4221 -0.3876
C 0.9634 0.9406 0.6320
C 2.2343 1.2207 0.3905
F 2.7788 1.0475 -0.8273
C -0.3696 -1.0136 -0.0729
C -1.6642 -1.5714 -0.4428
O -1.4023 -1.1492 0.9088
H -1.6919 0.9893 0.3416
H 0.4439 0.4650 -1.3773
H 0.6025 1.0990 1.6392
H 2.9450 1.6014 1.1072
H 0.4698 -1.6855 0.0659
H -2.3676 -0.9503 -0.9795
H -1.7631 -2.6415 -0.5638

15
O[C@@H](/C=C\F)[C@@H]1CO1 conformer 2, 0.8 kJ/mol
O 1.4895 1.1303 -1.0768
C 0.6771 0.2324 -0.3382
C 0.9032 0.5246 1.1107
C 0.7827 -0.3748 2.0741
F 0.4514 -1.6505 1.8018
C -0.7681 0.4149 -0.7126
C -1.6419 -0.7405 -0.8739
O -1.0942 -0.0718 -2.0188
H 1.3061 0.9749 -2.0072
H 0.9513 -0.8035 -0.5579
H 1.1655 1.5357 1.3853
H 0.9287 -0.2016 3.1281
H -1.1992 1.3817 -0.4761
H -2.7097 -0.6226 -0.7498
H -1.2424 -1.7291 -0.6886

15
O[C@@H](/C=C\F)[C@@H]1CO1 conformer 3, 0.8 kJ/mol
O 1.5145 0.5532 1.3867
C 0.3611 0.2517 0.6166
C -0.0657 1.5179 -0.0513
C -1.3260 1.8536 -0.2781
F -2.3441 1.0591 0.0987
C 0.6873 -0.8152 -0.3928
C -0.2259 -1.9285 -0.6211
O 0.9440 -2.0968 0.1908
H 1.8278 -0.2778 1.7548
H -0.4415 -0.1235 1.2576
H 0.7080 2.1961 -0.3811
H -1.6638 2.7554 -0.7631
H 1.3879 -0.5328 -1.1711
H -1.1639 -1.9577 -0.0811
H -0.1998 -2.4548 -1.5655

15
O[C@@H](/C=C\F)[C@@H]1CO1 conformer 4, 6.3 kJ/mol
O 0.6342 -0.8195 -1.5215
C 0.0930 0.2725 -0.8006
C -1.4094 0.1868 -0.8186
C -2.2766 0.1975 0.1842
F -1.9292 0.3289 1.4733
C 0.6998 0.3522 0.5802
C 2.0437 -0.1551 0.8298
O 0.8817 -0.9122 1.2160
H 0.5366 -1.5875 -0.9472
H 0.3914 1.1657 -1.3537
H -1.8457 0.0697 -1.8012
H -3.3452 0.1081 0.0614
H 0.3093 1.1278 1.2262
H 2.6090 0.2456 1.6599
H 2.6074 -0.5803 0.0116

O[C@@H](/C=C\F)[C@H]1CO1:

conformer  shape                                                                                   energy above the lowest (kJ/mol)
1          H9-O1-C2-C3 -164°; O1-C2-C3-C4 -138°; O1-C2-C6-C7 -33°; hydrogen bond O1-H···O8 2.19 Å  0.0
2          H9-O1-C2-C3 -169°; O1-C2-C3-C4 137°; O1-C2-C6-C7 -33°; hydrogen bond O1-H···O8 2.16 Å   5.8
3          H9-O1-C2-C3 57°; O1-C2-C3-C4 -118°; O1-C2-C6-C7 -159°                                   8.5
4          H9-O1-C2-C3 53°; O1-C2-C3-C4 -120°; O1-C2-C6-C7 93°                                     10.1
5          H9-O1-C2-C3 40°; O1-C2-C3-C4 -29°; O1-C2-C6-C7 98°                                      12.2

15
O[C@@H](/C=C\F)[C@H]1CO1 conformer 1, 0.0 kJ/mol
O 1.5594 -0.1076 -0.9104
C 0.2893 -0.4969 -0.4294
C 0.4314 -0.8508 1.0143
C -0.1353 -1.8950 1.5984
F -0.9006 -2.7625 0.9141
C -0.7076 0.6313 -0.5964
C -0.2942 2.0249 -0.4862
O -0.5161 1.4186 -1.7733
H 1.3984 0.3528 -1.7419
H -0.0830 -1.3613 -0.9860
H 1.0312 -0.1945 1.6289
H -0.0506 -2.1545 2.6419
H -1.7395 0.3719 -0.3892
H 0.7414 2.2490 -0.2702
H -1.0241 2.7747 -0.2146

15
O[C@@H](/C=C\F)[C@H]1CO1 conformer 2, 5.8 kJ/mol
O 1.0537 1.3793 0.7612
C -0.1968 0.8501 0.3629
C -0.3012 1.0680 -1.1149
C -0.7399 0.2402 -2.0503
F -1.1786 -1.0044 -1.7898
C -0.3314 -0.5883 0.8119
C 0.8273 -1.4656 0.8821
O 0.2999 -0.8441 2.0712
H 1.1901 1.0768 1.6667
H -1.0013 1.4177 0.8486
H 0.0168 2.0418 -1.4606
H -0.7963 0.4792 -3.1005
H -1.3142 -1.0287 0.7076
H 1.7896 -1.0862 0.5680
H 0.6822 -2.5358 0.8359

15
O[C@@H](/C=C\F)[C@H]1CO1 conformer 3, 8.5 kJ/mol
O -0.6623 -0.7488 -1.8872
C -0.5333 -0.3451 -0.5254
C 0.7379 -0.8693 0.0624
C 0.8040 -1.7159 1.0793
F -0.2952 -2.1623 1.7125
C -0.5860 1.1583 -0.5420
C -0.0493 1.9611 0.5510
O 0.6492 1.8538 -0.6941
H -0.6141 -1.7065 -1.9159
H -1.3873 -0.7058 0.0542
H 1.6660 -0.5530 -0.3907
H 1.7104 -2.1246 1.4984
H -1.3970 1.5591 -1.1391
H 0.4328 1.4645 1.3838
H -0.4759 2.9345 0.7528

15
O[C@@H](/C=C\F)[C@H]1CO1 conformer 4, 10.1 kJ/mol
O -1.3457 -0.9606 0.9188
C -0.3818 -0.0945 0.3260
C 0.8546 -0.0159 1.1644
C 1.3311 1.0959 1.7064
F 0.7302 2.2841 1.5430
C -0.0848 -0.6846 -1.0243
C -0.8136 -0.2357 -2.2039
O 0.5275 0.2040 -1.9517
H -1.4782 -0.6758 1.8253
H -0.7910 0.9071 0.1780
H 1.3992 -0.9312 1.3539
H 2.2194 1.1664 2.3147
H 0.3272 -1.6882 -1.0101
H -0.9227 -0.8997 -3.0505
H -1.5714 0.5288 -2.0901

COC(=O)CC#CCS(C)(=O)=O:

conformer  shape                                                 energy above the lowest (kJ/mol)
1          C1-O2-C3-O4 0°; O2-C3-C5-C6 -180°; C7-C8-S9-C10 -54°  0.0
2          C1-O2-C3-O4 -1°; O2-C3-C5-C6 -23°; C7-C8-S9-C10 55°   5.8
3          C1-O2-C3-O4 -1°; O2-C3-C5-C6 26°; C7-C8-S9-C10 54°    6.1